**Calculated conformers (gas phase, atoms numbered as in the SMILES, hydrogens last, ±0.4 kJ/mol)**

**O=Cc1n[nH]cc1C#C[C@H]1CCC[C@@H]2CCN[C@@H]2C1**

| conformer | shape | energy above the lowest (kJ/mol) |
| --- | --- | --- |
| 1 | O1-C2-C3-N4 178° | 0.00 |
| 2 | O1-C2-C3-N4 179° | 0.68 |
| 3 | O1-C2-C3-N4 179° | 3.15 |
| 4 | O1-C2-C3-N4 179° | 9.77 |
| 5 | O1-C2-C3-N4 -178° | 10.02 |

**O=Cc1nc(B(O)O)ncc1C(F)F**

| conformer | shape | energy above the lowest (kJ/mol) |
| --- | --- | --- |
| 1 | O1-C2-C3-N4 2°; N4-C5-B6-O7 1°; C5-B6-O7-H16 0°; C5-B6-O8-H17 0°; C10-C11-C12-F13 -115° | 0.00 |
| 2 | O1-C2-C3-N4 -1°; N4-C5-B6-O7 0°; C5-B6-O7-H16 0°; C5-B6-O8-H17 180°; C10-C11-C12-F13 122°; hydrogen bond O7-H···N4 2.24 Å | 2.97 |
| 3 | O1-C2-C3-N4 -177°; N4-C5-B6-O7 -179°; C5-B6-O7-H16 -180°; C5-B6-O8-H17 -180°; C10-C11-C12-F13 -101° | 14.21 |
| 4 | O1-C2-C3-N4 -178°; N4-C5-B6-O7 -11°; C5-B6-O7-H16 -180°; C5-B6-O8-H17 179°; C10-C11-C12-F13 118° | 30.25 |

**O=Cc1nc([C@](Br)(/C=N/O)NCCO)n[nH]1**

| conformer | shape | energy above the lowest (kJ/mol) |
| --- | --- | --- |
| 1 | O1-C2-C3-N4 -180°; N4-C5-C6-Br7 -80°; C5-C6-C8-N9 -148°; C8-N9-O10-H19 180°; C5-C6-N11-C12 -35° | 0.00 |
| 2 | O1-C2-C3-N4 179°; N4-C5-C6-Br7 81°; C5-C6-C8-N9 -126°; C8-N9-O10-H19 -180°; C5-C6-N11-C12 -168° | 13.38 |
| 3 | O1-C2-C3-N4 180°; N4-C5-C6-Br7 85°; C5-C6-C8-N9 134°; C8-N9-O10-H19 177°; C5-C6-N11-C12 -173° | 19.74 |
| 4 | O1-C2-C3-N4 179°; N4-C5-C6-Br7 -72°; C5-C6-C8-N9 -138°; C8-N9-O10-H19 -179°; C5-C6-N11-C12 64° | 20.13 |
| 5 | O1-C2-C3-N4 -180°; N4-C5-C6-Br7 -89°; C5-C6-C8-N9 -114°; C8-N9-O10-H19 -180°; C5-C6-N11-C12 -156°; hydrogen bond N11-H···N4 2.21 Å | 23.32 |